Deprotonation enthalpies of N#Cc1ccc(C(Cl)CO)cc1, calculated (isolated molecules, 298.15 K, ±2 kJ/mol)

ion formed	atom	deprotonation enthalpy (kJ/mol)
N#Cc1ccc(C(Cl)C[O-])cc1	O	1483.4